## Bonds broken and formed, computed (gas phase, 298.15 K, bond dissociation enthalpies in kJ/mol, ±2 kJ/mol)

CSc1ccc2cc(CN)oc2c1 + hydrogen, [H][H] -> methanethiol, CS + NCc1cc2ccccc2o1: ΔH -39.2 kJ/mol
  broken: S-C in CSc1ccc2cc(CN)oc2c1 358.8, H-H in hydrogen, [H][H] 435.4
  formed: S-H in methanethiol, CS 360.3, C-H in NCc1cc2ccccc2o1 473.1

CSc1ccc2cc(Cl)oc2c1 + chloromethane, CCl -> methane, C + CSc1ccc2c(Cl)c(Cl)oc2c1: ΔH -7.7 kJ/mol
  broken: H-C in CSc1ccc2cc(Cl)oc2c1 507.8, C-Cl in chloromethane, CCl 349.7
  formed: H-C in methane, C 438.0, C-Cl in CSc1ccc2c(Cl)c(Cl)oc2c1 427.2

CSc1ccc2cc(NC(C)=O)oc2c1 + chlorine, ClCl -> hydrogen chloride, Cl + CC(=O)Nc1cc2ccc(SCCl)cc2o1: ΔH -116.4 kJ/mol
  broken: H-C in CSc1ccc2cc(NC(C)=O)oc2c1 389.5, Cl-Cl in chlorine, ClCl 242.0
  formed: H-Cl in hydrogen chloride, Cl 431.1, C-Cl in CC(=O)Nc1cc2ccc(SCCl)cc2o1 316.8

Cc1cc2ccc(Br)cc2o1 + hydrogen bromide, Br -> Brc1ccc2cc(Br)oc2c1 + methane, C: ΔH 43.2 kJ/mol
  broken: C-C in Cc1cc2ccc(Br)cc2o1 476.5, Br-H in hydrogen bromide, Br 364.7
  formed: C-Br in Brc1ccc2cc(Br)oc2c1 360.0, C-H in methane, C 438.0

Cc1cc2ccc(C#N)cc2o1 + hydrogen peroxide, OO -> N#Cc1ccc2cc(CO)oc2c1 + water, O: ΔH -243.9 kJ/mol
  broken: C-H in Cc1cc2ccc(C#N)cc2o1 364.5, O-O in hydrogen peroxide, OO 209.5
  formed: C-O in N#Cc1ccc2cc(CO)oc2c1 321.5, H-O in water, O 496.4